Relaxed molecules: computed positions (Å); atoms in the order of the SMILES, hydrogens last

CC(C)c1cc(Cc2ccccc2)[nH]n1:

Aromatic bonds: C4:C5, C4:N15, C5:C6, C6:N14, C8:C9, C8:C13, C9:C10, C10:C11, C11:C12, C12:C13, N14:N15

C1: at (4.026, 1.287, -1.219)
C2: at (2.879, 1.971, -0.478)
C3: at (2.393, 3.196, -1.249)
C4: at (1.756, 1.013, -0.230)
C5: at (0.968, 0.319, -1.179)
C6: at (0.083, -0.430, -0.435)
C7: at (-0.978, -1.410, -0.836)
C8: at (-2.043, -1.577, 0.217)
C9: at (-2.056, -2.698, 1.044)
C10: at (-3.017, -2.834, 2.042)
C11: at (-3.977, -1.845, 2.223)
C12: at (-3.970, -0.721, 1.402)
C13: at (-3.009, -0.587, 0.409)
N14: at (0.370, -0.163, 0.858)
N15: at (1.380, 0.718, 1.010)
H16: at (4.855, 1.980, -1.368)
H17: at (3.696, 0.941, -2.199)
H18: at (4.391, 0.424, -0.663)
H19: at (3.232, 2.289, 0.504)
H20: at (3.209, 3.902, -1.402)
H21: at (1.593, 3.704, -0.713)
H22: at (2.012, 2.906, -2.229)
H23: at (1.035, 0.355, -2.252)
H24: at (-1.424, -1.070, -1.772)
H25: at (-0.518, -2.378, -1.040)
H26: at (-1.313, -3.472, 0.902)
H27: at (-3.016, -3.711, 2.675)
H28: at (-4.725, -1.949, 2.996)
H29: at (-4.715, 0.051, 1.536)
H30: at (-3.002, 0.292, -0.222)
H31: at (-0.119, -0.503, 1.666)

CC(=O)C/C=C\C=N\c1ccc(C(F)(F)F)cc1:

Double bonds: C2=O3, C5=C6, C7=N8
Aromatic bonds: C9:C10, C9:C18, C10:C11, C11:C12, C12:C17, C17:C18

C1: at (2.755, -0.978, 3.793)
C2: at (1.549, -1.120, 2.906)
O3: at (0.786, -0.204, 2.696)
C4: at (1.345, -2.479, 2.246)
C5: at (2.239, -2.588, 1.035)
C6: at (2.020, -1.962, -0.132)
C7: at (0.876, -1.105, -0.390)
N8: at (0.799, -0.443, -1.484)
C9: at (-0.303, 0.420, -1.640)
C10: at (-0.797, 1.205, -0.597)
C11: at (-1.876, 2.051, -0.814)
C12: at (-2.467, 2.112, -2.070)
C13: at (-3.613, 3.037, -2.332)
F14: at (-4.196, 3.457, -1.205)
F15: at (-4.562, 2.453, -3.076)
F16: at (-3.228, 4.134, -3.003)
C17: at (-1.966, 1.344, -3.120)
C18: at (-0.878, 0.514, -2.909)
H19: at (2.612, -1.585, 4.689)
H20: at (2.896, 0.059, 4.074)
H21: at (3.641, -1.357, 3.283)
H22: at (1.587, -3.271, 2.952)
H23: at (0.295, -2.561, 1.976)
H24: at (3.136, -3.184, 1.137)
H25: at (2.726, -2.064, -0.946)
H26: at (0.101, -1.033, 0.375)
H27: at (-0.327, 1.166, 0.378)
H28: at (-2.259, 2.659, -0.008)
H29: at (-2.424, 1.403, -4.097)
H30: at (-0.468, -0.081, -3.713)